Reaction enthalpies from bond strengths, computed (isolated molecules, 298.15 K, bond dissociation enthalpies in kJ/mol, ±2 kJ/mol)

C=CCCC(C)(OC)OC + water (O) → COC(C)(CCO)OC + ethylene (C=C)
Broken: C-C in C=CCCC(C)(OC)OC 416.2, O-H in water (O) 496.4
Formed: C-O in COC(C)(CCO)OC 396.2, C-H in ethylene (C=C) 462.1
ΔH = 912.6 - 858.3 = 54.3 kJ/mol